Reaction thermochemistry, computed (isolated molecules, 298.15 K, machine-learned potential, ±0.03 eV):

reaction: type, heat of reaction (eV), Gibbs energy of reaction (eV)
C=CC=CC=CC1CC1 + Cl (hydrogen chloride) = ClCCC=CC=CC1CC1: addition of hydrogen chloride to the C=C bond, -0.433, 0.016
C=CC=CC=CC1CC1 + BrBr (bromine) = C=CC(Br)C(Br)C=CC1CC1: addition of bromine to the C=C bond, -0.855, -0.358
C=CC=CC=CC1CC1 + Br (hydrogen bromide) = C=CC=CC(Br)CC1CC1: addition of hydrogen bromide to the C=C bond, -0.538, -0.067
C=CC=CC=CC1CC1 + BrBr (bromine) = C=CC=CC(Br)C(Br)C1CC1: addition of bromine to the C=C bond, -1.063, -0.548
C=CC=CC=CC1CC1 + C (methane) = C=CC=CC=C + CC1CC1 (methylcyclopropane): exchange of groups with methane, 0.233, 0.177
C=CC=CC=CC1CC1 + C=C (ethylene) = C1=CC(C=CC2CC2)CCC1: Diels-Alder reaction with ethylene, -1.524, -0.917
C=CC=CC=CC1CC1 + C=CC=C (1,3-butadiene) = C=CC=CC1CC=CCC1C1CC1: Diels-Alder reaction with 1,3-butadiene, -1.473, -0.817
C=CC=CC=CC1CC1 + [H][H] (hydrogen) = C=CC=CC=CCCC: opening of the three-membered ring with hydrogen, -1.570, -1.235
C=CC(=O)OCC1CC1 + C (methane) = C=CC(=O)OC + CC1CC1 (methylcyclopropane): exchange of groups with methane, 0.239, 0.146
C=CC(=O)OCC1CC1 + Cl (hydrogen chloride) = O=C(CCCl)OCC1CC1: addition of hydrogen chloride to the C=C bond, -0.614, -0.167
C=CC(=O)OCC1CC1 + Cl (hydrogen chloride) = CC(Cl)C(=O)OCC1CC1: addition of hydrogen chloride to the C=C bond, -0.559, -0.092
C=CC(=O)OCC1CC1 + ClCl (chlorine) = C=CC(=O)OCC1(Cl)CC1 + Cl (hydrogen chloride): chlorination of a saturated carbon, -1.267, -1.226
C=CC(=O)OCC1CC1 + Br (hydrogen bromide) = O=C(CCBr)OCC1CC1: addition of hydrogen bromide to the C=C bond, -0.706, -0.255
C=CC(=O)OCC1CC1 + C=CC=C (1,3-butadiene) = O=C(OCC1CC1)C1CC=CCC1: Diels-Alder reaction with 1,3-butadiene, -1.702, -1.059
C=CC(=O)OCC1CC1 + O (water) = C=CC(=O)O (acrylic acid) + OCC1CC1 (hydroxymethylcyclopropane): hydrolysis of the C(=O)-O bond, 0.187, 0.127
C=CC(=O)OCC1CC1 + O (water) = O=C(CCO)OCC1CC1: addition of water to the C=C bond, -0.458, 0.030
CS(=O)(=O)C1CCSC1 + ClCl (chlorine) = O=S(=O)(CCl)C1CCSC1 + Cl (hydrogen chloride): chlorination of a saturated carbon, -1.002, -0.972
CS(=O)(=O)C1CCSC1 + OO (hydrogen peroxide) = CS(=O)(=O)C1CCS(=O)C1 + O (water): oxidation of the sulfur atom with hydrogen peroxide, -2.278, -2.203
CS(=O)(=O)C1CCSC1 + ClCl (chlorine) = CS(=O)(=O)C1CSCC1Cl + Cl (hydrogen chloride): chlorination of a saturated carbon, -1.234, -1.201
NC(=O)CNC(=O)C[N+](=O)[O-] + C (methane) = CC[N+](=O)[O-] + NC(=O)CNC=O: exchange of groups with methane, 0.184, 0.069
NC(=O)CNC(=O)C[N+](=O)[O-] + 3 [H][H] (hydrogen) = NCC(=O)NCC(N)=O + 2 O (water): reduction of the nitro group with hydrogen, -4.741, -4.604
NC(=O)CNC(=O)C[N+](=O)[O-] + O (water) = NCC(N)=O + O=C(O)C[N+](=O)[O-]: hydrolysis of the C(=O)-N bond, 0.378, 0.272
NC(=O)CNC(=O)C[N+](=O)[O-] + ClCl (chlorine) = NC(=O)C(Cl)NC(=O)C[N+](=O)[O-] + Cl (hydrogen chloride): chlorination of a saturated carbon, -1.187, -1.178
NC(=O)CNC(=O)C[N+](=O)[O-] + C (methane) = CC(=O)NCC(N)=O + C[N+](=O)[O-] (nitromethane): exchange of groups with methane, -0.014, -0.170
NC(=O)CNC(=O)C[N+](=O)[O-] + O (water) = N (ammonia) + O=C(O)CNC(=O)C[N+](=O)[O-]: hydrolysis of the C(=O)-N bond, 0.109, 0.095
NC(=O)CNC(=O)C[N+](=O)[O-] + ClCl (chlorine) = NC(=O)CNC(=O)C(Cl)[N+](=O)[O-] + Cl (hydrogen chloride): chlorination of a saturated carbon, -0.950, -0.930
NCC[N+](=O)[O-] + ClCl (chlorine) = NCC(Cl)[N+](=O)[O-] + Cl (hydrogen chloride): chlorination of a saturated carbon, -1.113, -1.081
NCC[N+](=O)[O-] + C (methane) = CCN (ethylamine) + C[N+](=O)[O-] (nitromethane): exchange of groups with methane, 0.218, 0.108
NCC[N+](=O)[O-] + 3 [H][H] (hydrogen) = NCCN + 2 O (water): reduction of the nitro group with hydrogen, -4.464, -4.305
NCC[N+](=O)[O-] + ClCl (chlorine) = NC(Cl)C[N+](=O)[O-] + Cl (hydrogen chloride): chlorination of a saturated carbon, -1.416, -1.370
NCC[N+](=O)[O-] + C (methane) = CC[N+](=O)[O-] + CN (methylamine): exchange of groups with methane, 0.209, 0.117
CC(=O)Oc1cc(C(C)C)[nH]n1 + ClCl (chlorine) = CC(C)c1cc(OC(=O)CCl)n[nH]1 + Cl (hydrogen chloride): chlorination of a saturated carbon, -0.994, -0.959
CC(=O)Oc1cc(C(C)C)[nH]n1 + O (water) = CC(=O)O (acetic acid) + CC(C)c1cc(O)n[nH]1: hydrolysis of the C(=O)-O bond, -0.167, -0.227
CC(=O)Oc1cc(C(C)C)[nH]n1 + ClCl (chlorine) = CC(=O)Oc1n[nH]c(C(C)C)c1Cl + Cl (hydrogen chloride): chlorination of the aromatic ring, -1.134, -1.109
CC(=O)Oc1cc(C(C)C)[nH]n1 + C (methane) = CC (ethane) + CC(C)c1cc(OC=O)n[nH]1: exchange of groups with methane, 0.438, 0.426
CC(=O)Oc1cc(C(C)C)[nH]n1 + O[N+](=O)[O-] (nitric acid) = CC(=O)Oc1n[nH]c(C(C)C)c1[N+](=O)[O-] + O (water): nitration of the aromatic ring with nitric acid, -1.256, -1.152
CC(=O)Oc1cc(C(C)C)[nH]n1 + C (methane) = CC(=O)Oc1cc(C)[nH]n1 + CCC (propane): exchange of groups with methane, 0.165, 0.060
CC(=O)Oc1cc(C(C)C)[nH]n1 + ClCl (chlorine) = CC(=O)Oc1cc(C(C)CCl)[nH]n1 + Cl (hydrogen chloride): chlorination of a saturated carbon, -1.256, -1.212
CSc1nccc(C(F)(F)F)n1 + O[N+](=O)[O-] (nitric acid) = CSc1ncc([N+](=O)[O-])c(C(F)(F)F)n1 + O (water): nitration of the aromatic ring with nitric acid, -0.809, -0.738
CSc1nccc(C(F)(F)F)n1 + ClCl (chlorine) = CSc1ncc(Cl)c(C(F)(F)F)n1 + Cl (hydrogen chloride): chlorination of the aromatic ring, -1.026, -1.001
CSc1nccc(C(F)(F)F)n1 + O[N+](=O)[O-] (nitric acid) = CSc1nc([N+](=O)[O-])cc(C(F)(F)F)n1 + O (water): nitration of the aromatic ring with nitric acid, -1.054, -0.997
CSc1nccc(C(F)(F)F)n1 + OO (hydrogen peroxide) = CS(=O)c1nccc(C(F)(F)F)n1 + O (water): oxidation of the sulfur atom with hydrogen peroxide, -1.817, -1.761
CSc1nccc(C(F)(F)F)n1 + ClCl (chlorine) = FC(F)(F)c1ccnc(SCCl)n1 + Cl (hydrogen chloride): chlorination of a saturated carbon, -1.012, -0.989
CSc1nccc(C(F)(F)F)n1 + ClCl (chlorine) = CSc1nc(Cl)cc(C(F)(F)F)n1 + Cl (hydrogen chloride): chlorination of the aromatic ring, -1.289, -1.267
COC(C)=NCCO + ClCl (chlorine) = COC(C)=NC(Cl)CO + Cl (hydrogen chloride): chlorination of a saturated carbon, -1.399, -1.368
COC(C)=NCCO + ClCl (chlorine) = CC(=NCCO)OCCl + Cl (hydrogen chloride): chlorination of a saturated carbon, -1.286, -1.257
COC(C)=NCCO = COC(C)=NCC=O + [H][H] (hydrogen): loss of hydrogen from the alcohol, 0.859, 0.490
COC(C)=NCCO + [H][H] (hydrogen) = COC(C)NCCO: hydrogenation of the C=N bond, -0.504, -0.108
COC(C)=NCCO + C (methane) = CCN=C(C)OC + CO (methanol): exchange of groups with methane, 0.346, 0.241
COC(C)=NCCO + C (methane) = CCO (ethanol) + CN=C(C)OC: exchange of groups with methane, 0.294, 0.173
COC(C)=NCCO = C=CN=C(C)OC + O (water): loss of water, 0.295, -0.200